## Enthalpies of isomers (computed, gas phase, 298.15 K)

### C12H25N3 (±1 kJ/mol)

| isomer | enthalpy above the lowest of these (kJ/mol) |
| --- | --- |
| CNCN(C)[C@@H]1CC[C@H]2CCNC[C@@H]2C1 | 0.0 |
| CNCN(C)[C@@H]1CC[C@@H]2CCNC[C@@H]2C1 | 9.9 |
| CNCN(C)[C@@H]1CC[C@H]2CCNC[C@H]2C1 | 12.4 |
| CNCN(C)[C@@H]1CC[C@@H]2CCNC[C@H]2C1 | 24.7 |

### C13H17NO (±1 kJ/mol)

| isomer | enthalpy above the lowest of these (kJ/mol) |
| --- | --- |
| CC(=O)N[C@@H]1CC[C@H]1Cc1ccccc1 | 0.0 |
| CC(=O)N[C@@H]1CC[C@@H]1Cc1ccccc1 | 6.2 |

### C9H10O2 (±0.9 kJ/mol)

| isomer | enthalpy above the lowest of these (kJ/mol) |
| --- | --- |
| C#CC/C=C/C(=C)OC(C)=O | 0.0 |
| C#CC/C=C\C(=C)OC(C)=O | 9.0 |

### C4H8O (±1 kJ/mol)

| isomer | enthalpy above the lowest of these (kJ/mol) |
| --- | --- |
| C=C(O)CC | 0.0 |
| tetrahydrofuran, C1CCOC1 | 7.5 |
| C=C(C)CO | 25.8 |
| C/C=C/OC | 57.3 |
| CC[C@@H]1CO1 | 74.0 |
| C=CCOC | 81.8 |

### C8H13FO (±0.8 kJ/mol)

| isomer | enthalpy above the lowest of these (kJ/mol) |
| --- | --- |
| CC(C)(C)/C=C/[C@@H](F)C=O | 0.0 |
| CC(C)(C)/C=C\[C@@H](F)C=O | 17.7 |

### C8H14O2 (±0.8 kJ/mol)

| isomer | enthalpy above the lowest of these (kJ/mol) |
| --- | --- |
| C1CO[C@@H]2CCCO[C@H]2C1 | 0.0 |
| C1CO[C@@H]2CCCO[C@@H]2C1 | 2.8 |

### C14H18 (±1 kJ/mol)

| isomer | enthalpy above the lowest of these (kJ/mol) |
| --- | --- |
| C(=C/CC1CC1)/CCc1ccccc1 | 0.0 |
| C(=C\CC1CC1)/CCc1ccccc1 | 0.6 |

### C11H14O3S2 (±3 kJ/mol)

| isomer | enthalpy above the lowest of these (kJ/mol) |
| --- | --- |
| COc1ccc(CSSCCC(=O)O)cc1 | 0.0 |
| COc1ccc(CSSCOC(C)=O)cc1 | 41.2 |
| Cc1ccc(COC(=S)CS(C)(=O)=O)cc1 | 98.6 |
| CS(=O)(=O)COC(=S)CCc1ccccc1 | 112.6 |
| COc1ccc(CSC(=O)C[S@@](C)=O)cc1 | 140.9 |
| COc1ccc(COC(=S)C[S@@](C)=O)cc1 | 197.0 |
| COc1ccc(CC(=S)OC[S@@](C)=O)cc1 | 205.6 |
| C=C[C@@H](OC/C=C/c1cccs1)S(C)(=O)=O | 240.4 |